## Reaction energies (calculated, gas phase, 298.15 K, machine-learned potential, ±0.7 kcal/mol)

| reaction | type | heat of reaction (kcal/mol) | Gibbs energy of reaction (kcal/mol) |
| --- | --- | --- | --- |
| C[Si](C)(C)CCO + ClCl ⇌ C[Si](C)(CCl)CCO + Cl | chlorination of a saturated carbon | -27.0 | -25.6 |
| C[Si](C)(C)CCO ⇌ C[Si](C)(C)CC=O + [H][H] | loss of hydrogen from the alcohol | 13.3 | 5.0 |
| C[Si](C)(C)CCO + ClCl ⇌ C[Si](C)(C)C(Cl)CO + Cl | chlorination of a saturated carbon | -31.1 | -29.6 |
| C[Si](C)(C)CCO ⇌ C=C[Si](C)(C)C + O | loss of water | 8.9 | -1.7 |
| C[Si](C)(C)CCOC(F)(F)F + ClCl ⇌ C[Si](C)(CCl)CCOC(F)(F)F + Cl | chlorination of a saturated carbon | -26.2 | -24.7 |
| C[Si](C)(C)CCOC(F)(F)F + C ⇌ CC[Si](C)(C)C + COC(F)(F)F | exchange of groups with methane | 6.9 | 4.2 |
| C[Si](C)(C)CCOC(F)(F)F + C ⇌ CCOC(F)(F)F + C[Si](C)(C)C | exchange of groups with methane | 0.6 | -0.4 |
| C[Si](C)(C)CCOC(F)(F)F + ClCl ⇌ C[Si](C)(C)C(Cl)COC(F)(F)F + Cl | chlorination of a saturated carbon | -27.7 | -26.4 |
| C[Si](C)(C)CC[Si](C)(C)C + C ⇌ CC[Si](C)(C)C + C[Si](C)(C)C | exchange of groups with methane | 0.5 | -1.0 |
| C[Si](C)(C)CC[Si](C)(C)C + ClCl ⇌ C[Si](C)(C)CC[Si](C)(C)CCl + Cl | chlorination of a saturated carbon | -26.2 | -25.7 |
| C[Si](C)(C)CC[Si](C)(C)C + ClCl ⇌ C[Si](C)(C)CC(Cl)[Si](C)(C)C + Cl | chlorination of a saturated carbon | -30.4 | -29.7 |
| C[Si](C)(C)CCc1ccc(F)cc1 + O[N+](=O)[O-] ⇌ C[Si](C)(C)CCc1ccc(F)c([N+](=O)[O-])c1 + O | nitration of the aromatic ring with nitric acid | -23.8 | -22.2 |
| C[Si](C)(C)CCc1ccc(F)cc1 + C ⇌ CC[Si](C)(C)C + Cc1ccc(F)cc1 | exchange of groups with methane | 3.6 | -0.4 |
| C[Si](C)(C)CCc1ccc(F)cc1 + C ⇌ CCc1ccc(F)cc1 + C[Si](C)(C)C | exchange of groups with methane | 0.5 | -1.4 |
| C[Si](C)(C)CCc1ccc(F)cc1 + ClCl ⇌ C[Si](C)(C)CCc1ccc(F)c(Cl)c1 + Cl | chlorination of the aromatic ring | -27.0 | -26.2 |